**Deprotonation enthalpies (computed, gas phase, 298.15 K, ±2 kJ/mol)**

CSC1CN(N)CCO1:

| ion formed | atom | deprotonation enthalpy (kJ/mol) |
| --- | --- | --- |
| CSC1CN([NH-])CCO1 | N | 1613.9 |

CSC1CNCCO1:

| ion formed | atom | deprotonation enthalpy (kJ/mol) |
| --- | --- | --- |
| CSC1C[N-]CCO1 | N | 1600.8 |

CSN1CCOC(C(=O)O)C1:

| ion formed | atom | deprotonation enthalpy (kJ/mol) |
| --- | --- | --- |
| CSN1CCOC(C(=O)[O-])C1 | O | 1420.5 |
| CSN1CCO[C-](C(=O)O)C1 | C | 1528.1 |